Proton affinities, calculated (isolated molecules, 298.15 K, machine-learned potential, ±0.4 kcal/mol):

NC1(C(F)F)CCCO1

ion formed: atom, proton affinity (kcal/mol)
[NH3+]C1(C(F)F)CCCO1: N, 214.9

NC1(C=NO)CC1

[NH3+]C1(C=NO)CC1: N, 216.9
NC1(C=[NH+]O)CC1: N, 216.7
NC1(C=N[OH2+])CC1: O, 182.2

NC1(CCO)CCC1

[NH3+]C1(CCO)CCC1: N, 230.9

NC1(Cl)CCC1

[NH3+]C1(Cl)CCC1: N, 208.3

NC1(Cl)CCCC1

[NH3+]C1(Cl)CCCC1: N, 210.0

NC1(N)CCCCO1

NC1([NH3+])CCCCO1: N, 223.6